Bonds broken and formed, computed (isolated molecules, 298.15 K, bond dissociation enthalpies in kJ/mol, machine-learned potential, ±2 kJ/mol):

O=C(O)OCC1CC1 + water (O) -> OOCC1CC1 + formic acid (O=CO): ΔH 327 kJ/mol
  broken: O-C in O=C(O)OCC1CC1 426, O-H in water (O) 496
  formed: O-O in OOCC1CC1 183, C-H in formic acid (O=CO) 412

CCCC(COC)C(F)(F)F + chloromethane (CCl) -> CCOC + CCCC(Cl)C(F)(F)F: ΔH 0 kJ/mol
  broken: C-C in CCCC(COC)C(F)(F)F 359, C-Cl in chloromethane (CCl) 350
  formed: C-C in CCOC 365, C-Cl in CCCC(Cl)C(F)(F)F 344